Conformers, calculated (gas phase, atoms numbered as in the SMILES, hydrogens last, from a machine-learned potential, ±0.1 kcal/mol)

**Cc1ccc(/C=C/[C@@H]2C[C@H]2CC#N)cc1**

| conformer | shape | energy above the lowest (kcal/mol) |
| --- | --- | --- |
| 1 | C4-C5-C6-C7 170°; C6-C7-C8-C9 -19°; C9-C10-C11-C12 34° | 0.00 |
| 2 | C4-C5-C6-C7 170°; C6-C7-C8-C9 -20°; C9-C10-C11-C12 151° | 0.16 |
| 3 | C4-C5-C6-C7 164°; C6-C7-C8-C9 -21°; C9-C10-C11-C12 -82° | 0.41 |
| 4 | C4-C5-C6-C7 7°; C6-C7-C8-C9 91°; C9-C10-C11-C12 -83° | 0.57 |

**Cc1ccc(/C=C\[C@@H]2C[C@@H]2CC#N)cc1**

| conformer | shape | energy above the lowest (kcal/mol) |
| --- | --- | --- |
| 1 | C4-C5-C6-C7 -40°; C6-C7-C8-C9 -169°; C9-C10-C11-C12 -154° | 0.00 |
| 2 | C4-C5-C6-C7 -145°; C6-C7-C8-C9 130°; C9-C10-C11-C12 78° | 0.27 |
| 3 | C4-C5-C6-C7 -34°; C6-C7-C8-C9 -45°; C9-C10-C11-C12 -153° | 0.60 |
| 4 | C4-C5-C6-C7 -36°; C6-C7-C8-C9 -45°; C9-C10-C11-C12 -153° | 0.61 |
| 5 | C4-C5-C6-C7 146°; C6-C7-C8-C9 -44°; C9-C10-C11-C12 -153° | 0.62 |

**Cc1ccc(/C=C\[C@@H]2C[C@H]2CC#N)cc1**

| conformer | shape | energy above the lowest (kcal/mol) |
| --- | --- | --- |
| 1 | C4-C5-C6-C7 138°; C6-C7-C8-C9 -158°; C9-C10-C11-C12 149° | 0.00 |
| 2 | C4-C5-C6-C7 39°; C6-C7-C8-C9 119°; C9-C10-C11-C12 41° | 0.65 |
| 3 | C4-C5-C6-C7 42°; C6-C7-C8-C9 103°; C9-C10-C11-C12 151° | 1.52 |
| 4 | C4-C5-C6-C7 42°; C6-C7-C8-C9 101°; C9-C10-C11-C12 150° | 1.57 |
| 5 | C4-C5-C6-C7 -34°; C6-C7-C8-C9 -47°; C9-C10-C11-C12 154° | 1.98 |